Computed reaction thermochemistry (isolated molecules, 298.15 K, machine-learned potential, ±2 kJ/mol)

{"reaction": "CPC(F)(F)F + ClCl ⇌ FC(F)(F)PCCl + Cl", "type": "chlorination of a saturated carbon", "reaction_enthalpy_kj_per_mol": -97.0}
{"reaction": "NC1CCC(C(=O)O)C1 ⇌ NC1CCCC1 + O=C=O", "type": "loss of carbon dioxide", "reaction_enthalpy_kj_per_mol": -18.7}
{"reaction": "CN(C)C(=O)CC#N + ClCl ⇌ CN(C)C(=O)C(Cl)C#N + Cl", "type": "chlorination of a saturated carbon", "reaction_enthalpy_kj_per_mol": -87.5}
{"reaction": "CC(C)(C)C(F)Cl + C ⇌ CC(C)(C)C + FCCl", "type": "exchange of groups with methane", "reaction_enthalpy_kj_per_mol": 34.5}
{"reaction": "COCC=[N+](C)[O-] + ClCl ⇌ COCC=[N+]([O-])CCl + Cl", "type": "chlorination of a saturated carbon", "reaction_enthalpy_kj_per_mol": -100.7}
{"reaction": "O=Cc1csc(F)n1 + OO ⇌ O=C(O)c1csc(F)n1 + O", "type": "oxidation of the C(=O)-H group with hydrogen peroxide", "reaction_enthalpy_kj_per_mol": -361.1}
{"reaction": "Sc1ncco1 + ClCl ⇌ Sc1nc(Cl)co1 + Cl", "type": "chlorination of the aromatic ring", "reaction_enthalpy_kj_per_mol": -109.2}
{"reaction": "C=CN1CCN(S)CC1 + O ⇌ OCCN1CCN(S)CC1", "type": "addition of water to the C=C bond", "reaction_enthalpy_kj_per_mol": -1.0}